# Computed bonds broken and formed (gas phase, 298.15 K, bond dissociation enthalpies in kcal/mol, machine-learned potential, ±0.5 kcal/mol)

N#CCC(=O)CC(N)=O + Cl -> NC(=O)CCl + N#CCC=O; broken C-C in N#CCC(=O)CC(N)=O 83.2, Cl-H in Cl 103.0; formed C-Cl in NC(=O)CCl 80.2, C-H in N#CCC=O 90.8; ΔH 186.2 - 171.0 = 15.2 kcal/mol